# Conformers (calculated, isolated molecules, atoms numbered as in the SMILES, hydrogens last, from a machine-learned potential, ±0.1 kcal/mol)

## O=S(=O)(CO)c1ccc(OCc2cc(B(O)O)ncn2)nc1CF

conformer: shape | energy above the lowest (kcal/mol)
- 1: O1-S2-C4-O5 177°; S2-C4-O5-H27 -58°; O1-S2-C6-C7 -150°; C8-C9-O10-C11 -177°; C9-O10-C11-C12 77°; hydrogen bond O17-H···N18 2.26 Å | 0.00
- 2: O1-S2-C4-O5 176°; S2-C4-O5-H27 -56°; O1-S2-C6-C7 -147°; C8-C9-O10-C11 -177°; C9-O10-C11-C12 -177°; hydrogen bond O16-H···N18 2.26 Å | 0.92
- 3: O1-S2-C4-O5 -17°; S2-C4-O5-H27 46°; O1-S2-C6-C7 -120°; C8-C9-O10-C11 -179°; C9-O10-C11-C12 -177°; hydrogen bond O17-H···N18 2.25 Å | 0.95
- 4: O1-S2-C4-O5 172°; S2-C4-O5-H27 -62°; O1-S2-C6-C7 21°; C8-C9-O10-C11 -177°; C9-O10-C11-C12 178°; hydrogen bond O16-H···N18 2.25 Å | 1.30
- 5: O1-S2-C4-O5 -175°; S2-C4-O5-H27 56°; O1-S2-C6-C7 146°; C8-C9-O10-C11 -179°; C9-O10-C11-C12 180° | 5.16

## CSCSC[N+](=O)[O-]

- 1: C1-S2-C3-S4 66°; S2-C3-S4-C5 59°; C3-S4-C5-N6 80°; S4-C5-N6-O7 -71° | 0.00
- 2: C1-S2-C3-S4 63°; S2-C3-S4-C5 56°; C3-S4-C5-N6 -87°; S4-C5-N6-O7 -25° | 1.27
- 3: C1-S2-C3-S4 -134°; S2-C3-S4-C5 59°; C3-S4-C5-N6 75°; S4-C5-N6-O7 -77° | 1.49
- 4: C1-S2-C3-S4 76°; S2-C3-S4-C5 -166°; C3-S4-C5-N6 80°; S4-C5-N6-O7 -78° | 2.22
- 5: C1-S2-C3-S4 74°; S2-C3-S4-C5 -166°; C3-S4-C5-N6 -75°; S4-C5-N6-O7 78° | 2.41

## S=C(Nc1ccccc1)N[C@H]1CO1

- 1: S1-C2-N3-C4 173°; C2-N3-C4-C5 131°; S1-C2-N10-C11 -13°; C2-N10-C11-C12 177° | 0.00
- 2: S1-C2-N3-C4 -178°; C2-N3-C4-C5 129°; S1-C2-N10-C11 0°; C2-N10-C11-C12 107° | 0.06
- 3: S1-C2-N3-C4 178°; C2-N3-C4-C5 52°; S1-C2-N10-C11 -6°; C2-N10-C11-C12 101° | 0.21
- 4: S1-C2-N3-C4 2°; C2-N3-C4-C5 -142°; S1-C2-N10-C11 -158°; C2-N10-C11-C12 -149°; hydrogen bond N3-H···O13 2.20 Å | 1.02

## N[C@H]1COC(=O)[C@H]1C(F)(F)F

- 1: H12-N1-C2-C3 -59°; C5-C7-C8-F9 168° | 0.00
- 2: H12-N1-C2-C3 -66°; C5-C7-C8-F9 -175° | 0.36
- 3: H12-N1-C2-C3 66°; C5-C7-C8-F9 -74° | 1.01
- 4: H12-N1-C2-C3 69°; C5-C7-C8-F9 67° | 1.86
- 5: H12-N1-C2-C3 67°; C5-C7-C8-F9 -58° | 2.37

## N[C@H]1COC(=O)[C@@H]1C(F)(F)F

- 1: H12-N1-C2-C3 -66°; C5-C7-C8-F9 -54° | 0.00
- 2: H12-N1-C2-C3 -178°; C5-C7-C8-F9 -60° | 0.59
- 3: H12-N1-C2-C3 -46°; C5-C7-C8-F9 -55° | 2.03

## COc1cc(CO)cc(C(=O)Nc2ncnn2C(C)(C)C)c1

- 1: C1-O2-C3-C4 179°; C4-C5-C6-O7 -147°; C5-C6-O7-H29 62°; C8-C9-C10-O11 -159°; C9-C10-N12-C13 167° | 0.00
- 2: C1-O2-C3-C4 -2°; C4-C5-C6-O7 14°; C5-C6-O7-H29 -177°; C8-C9-C10-O11 23°; C9-C10-N12-C13 169° | 0.92
- 3: C1-O2-C3-C4 -1°; C4-C5-C6-O7 -151°; C5-C6-O7-H29 62°; C8-C9-C10-O11 -156°; C9-C10-N12-C13 168° | 1.08
- 4: C1-O2-C3-C4 180°; C4-C5-C6-O7 -32°; C5-C6-O7-H29 -62°; C8-C9-C10-O11 -28°; C9-C10-N12-C13 160° | 1.66
- 5: C1-O2-C3-C4 179°; C4-C5-C6-O7 -82°; C5-C6-O7-H29 -178°; C8-C9-C10-O11 23°; C9-C10-N12-C13 166° | 2.47